Effects of one substituent, calculated (isolated molecules, 298.15 K, from a machine-learned potential, ±2 kJ/mol):

**Bond dissociation enthalpy**

{"substituent": "bromo", "molecule": "CC(CBr)C(C)(C)C", "product": "C[C](CBr)C(C)(C)C + [H]", "bond_dissociation_enthalpy_kj_per_mol": 383.4}
{"substituent": "methylsulfonyl", "molecule": "CC(CS(C)(=O)=O)C(C)(C)C", "product": "C[C](CS(C)(=O)=O)C(C)(C)C + [H]", "bond_dissociation_enthalpy_kj_per_mol": 394.2}
{"substituent": "isopropyl", "molecule": "CC(C)CC(C)C(C)(C)C", "product": "C[C](CC(C)C)C(C)(C)C + [H]", "bond_dissociation_enthalpy_kj_per_mol": 400.6}
{"substituent": "acetoxy", "molecule": "CC(=O)OCC(C)C(C)(C)C", "product": "C[C](COC(C)=O)C(C)(C)C + [H]", "bond_dissociation_enthalpy_kj_per_mol": 402.0}
{"substituent": "methyl", "molecule": "CCC(C)C(C)(C)C", "product": "CC[C](C)C(C)(C)C + [H]", "bond_dissociation_enthalpy_kj_per_mol": 403.1}
{"substituent": "fluoro", "molecule": "CC(CF)C(C)(C)C", "product": "C[C](CF)C(C)(C)C + [H]", "bond_dissociation_enthalpy_kj_per_mol": 403.5}
{"substituent": "acetyl", "molecule": "CC(=O)CC(C)C(C)(C)C", "product": "C[C](CC(C)=O)C(C)(C)C + [H]", "bond_dissociation_enthalpy_kj_per_mol": 403.6}
{"substituent": "phenyl", "molecule": "CC(Cc1ccccc1)C(C)(C)C", "product": "C[C](Cc1ccccc1)C(C)(C)C + [H]", "bond_dissociation_enthalpy_kj_per_mol": 405.1}
{"substituent": "vinyl", "molecule": "C=CCC(C)C(C)(C)C", "product": "C=CC[C](C)C(C)(C)C + [H]", "bond_dissociation_enthalpy_kj_per_mol": 405.6}
{"substituent": "ethynyl", "molecule": "C#CCC(C)C(C)(C)C", "product": "C#CC[C](C)C(C)(C)C + [H]", "bond_dissociation_enthalpy_kj_per_mol": 407.0}
{"substituent": "acetamido", "molecule": "CC(=O)NCC(C)C(C)(C)C", "product": "C[C](CNC(C)=O)C(C)(C)C + [H]", "bond_dissociation_enthalpy_kj_per_mol": 407.1}
{"substituent": "cyano", "molecule": "CC(CC#N)C(C)(C)C", "product": "C[C](CC#N)C(C)(C)C + [H]", "bond_dissociation_enthalpy_kj_per_mol": 407.2}

**Deprotonation enthalpy**

{"substituent": "trifluoromethoxy", "molecule": "O=C1CC(OC(F)(F)F)C(=O)O1", "product": "O=C1[CH-]C(OC(F)(F)F)C(=O)O1", "deprotonation_enthalpy_kj_per_mol": 1391.3}
{"substituent": "cyano", "molecule": "N#CC1CC(=O)OC1=O", "product": "N#CC1[CH-]C(=O)OC1=O", "deprotonation_enthalpy_kj_per_mol": 1399.5}
{"substituent": "mercapto", "molecule": "O=C1CC(S)C(=O)O1", "product": "O=C1[CH-]C(S)C(=O)O1", "deprotonation_enthalpy_kj_per_mol": 1426.3}
{"substituent": "acetyl", "molecule": "CC(=O)C1CC(=O)OC1=O", "product": "CC(=O)C1[CH-]C(=O)OC1=O", "deprotonation_enthalpy_kj_per_mol": 1430.6}
{"substituent": "carbamoyl", "molecule": "NC(=O)C1CC(=O)OC1=O", "product": "NC(=O)C1[CH-]C(=O)OC1=O", "deprotonation_enthalpy_kj_per_mol": 1441.1}
{"substituent": "ethynyl", "molecule": "C#CC1CC(=O)OC1=O", "product": "C#CC1[CH-]C(=O)OC1=O", "deprotonation_enthalpy_kj_per_mol": 1442.3}
{"substituent": "phenyl", "molecule": "O=C1CC(c2ccccc2)C(=O)O1", "product": "O=C1[CH-]C(c2ccccc2)C(=O)O1", "deprotonation_enthalpy_kj_per_mol": 1443.9}
{"substituent": "dihydroxyboryl", "molecule": "O=C1CC(B(O)O)C(=O)O1", "product": "O=C1[CH-]C(B(O)O)C(=O)O1", "deprotonation_enthalpy_kj_per_mol": 1443.9}
{"substituent": "silyl", "molecule": "O=C1CC([SiH3])C(=O)O1", "product": "O=C1[CH-]C([SiH3])C(=O)O1", "deprotonation_enthalpy_kj_per_mol": 1445.9}
{"substituent": "2-furyl", "molecule": "O=C1CC(c2ccco2)C(=O)O1", "product": "O=C1[CH-]C(c2ccco2)C(=O)O1", "deprotonation_enthalpy_kj_per_mol": 1448.9}
{"substituent": "isopropyl", "molecule": "CC(C)C1CC(=O)OC1=O", "product": "CC(C)C1[CH-]C(=O)OC1=O", "deprotonation_enthalpy_kj_per_mol": 1458.7}
{"substituent": "methyl", "molecule": "CC1CC(=O)OC1=O", "product": "CC1[CH-]C(=O)OC1=O", "deprotonation_enthalpy_kj_per_mol": 1463.5}

**Loss of carbon dioxide**

{"substituent": "2-furyl", "molecule": "COCNC(C(=O)O)c1ccco1", "product": "COCNCc1ccco1 + O=C=O", "reaction_enthalpy_kj_per_mol": -29.0}
{"substituent": "cyanomethyl", "molecule": "COCNC(CC#N)C(=O)O", "product": "COCNCCC#N + O=C=O", "reaction_enthalpy_kj_per_mol": -28.2}
{"substituent": "methoxymethyl", "molecule": "COCNC(COC)C(=O)O", "product": "COCCNCOC + O=C=O", "reaction_enthalpy_kj_per_mol": -25.9}
{"substituent": "4-cyanophenyl", "molecule": "COCNC(C(=O)O)c1ccc(C#N)cc1", "product": "COCNCc1ccc(C#N)cc1 + O=C=O", "reaction_enthalpy_kj_per_mol": -25.9}
{"substituent": "H", "molecule": "COCNCC(=O)O", "product": "CNCOC + O=C=O", "reaction_enthalpy_kj_per_mol": -23.5}
{"substituent": "aminomethyl", "molecule": "COCNC(CN)C(=O)O", "product": "COCNCCN + O=C=O", "reaction_enthalpy_kj_per_mol": -22.0}